Conformers, computed (isolated molecules, atoms numbered as in the SMILES, hydrogens last, from a machine-learned potential, ±0.1 kcal/mol):

**CC(=O)N[C@@H]1C[C@@](Br)(N(C)C)C1**

conformer	shape	ΔE (kcal/mol)
1	C1-C2-N4-C5 179°; C2-N4-C5-C6 -130°; C6-C7-N9-C10 -56°	0.00
2	C1-C2-N4-C5 175°; C2-N4-C5-C6 -90°; C6-C7-N9-C10 166°	2.05
3	C1-C2-N4-C5 -14°; C2-N4-C5-C6 -90°; C6-C7-N9-C10 -59°	3.84
4	C1-C2-N4-C5 12°; C2-N4-C5-C6 -164°; C6-C7-N9-C10 -64°	4.30

**CC(=O)N[C@H]1C[C@H](C#CF)c2c(C(=O)O)ccnc21**

conformer	shape	ΔE (kcal/mol)
1	C1-C2-N4-C5 171°; C2-N4-C5-C6 73°; C11-C12-C13-O14 6°; C12-C13-O15-H28 180°	0.00
2	C1-C2-N4-C5 171°; C2-N4-C5-C6 73°; C11-C12-C13-O14 5°; C12-C13-O15-H28 180°	0.22
3	C1-C2-N4-C5 171°; C2-N4-C5-C6 72°; C11-C12-C13-O14 -174°; C12-C13-O15-H28 -179°	0.23
4	C1-C2-N4-C5 -170°; C2-N4-C5-C6 -69°; C11-C12-C13-O14 4°; C12-C13-O15-H28 -180°	1.44
5	C1-C2-N4-C5 -172°; C2-N4-C5-C6 -58°; C11-C12-C13-O14 -155°; C12-C13-O15-H28 -180°	1.95

**CC(=O)N[C@H]1C[C@@H](C#CF)c2c(C(=O)O)ccnc21**

conformer	shape	ΔE (kcal/mol)
1	C1-C2-N4-C5 172°; C2-N4-C5-C6 73°; C11-C12-C13-O14 -25°; C12-C13-O15-H28 178°	0.00
2	C1-C2-N4-C5 172°; C2-N4-C5-C6 73°; C11-C12-C13-O14 150°; C12-C13-O15-H28 179°	0.02
3	C1-C2-N4-C5 174°; C2-N4-C5-C6 73°; C11-C12-C13-O14 -25°; C12-C13-O15-H28 178°	0.02
4	C1-C2-N4-C5 175°; C2-N4-C5-C6 76°; C11-C12-C13-O14 -7°; C12-C13-O15-H28 180°	0.70
5	C1-C2-N4-C5 174°; C2-N4-C5-C6 74°; C11-C12-C13-O14 170°; C12-C13-O15-H28 179°	1.01

**CC(=O)N[C@H]1C[C@](C#N)(C[C@]23CC[C@H]2CCN3)CN1**

conformer	shape	ΔE (kcal/mol)
1	C1-C2-N4-C5 178°; C2-N4-C5-C6 -175°; C6-C7-C10-C11 163°; C7-C10-C11-C12 -84°	0.00
2	C1-C2-N4-C5 178°; C2-N4-C5-C6 -174°; C6-C7-C10-C11 -48°; C7-C10-C11-C12 -176°; hydrogen bond N17-H···N19 2.17 Å	0.67
3	C1-C2-N4-C5 177°; C2-N4-C5-C6 69°; C6-C7-C10-C11 165°; C7-C10-C11-C12 -85°	1.88
4	C1-C2-N4-C5 -175°; C2-N4-C5-C6 113°; C6-C7-C10-C11 174°; C7-C10-C11-C12 -77°	2.49
5	C1-C2-N4-C5 174°; C2-N4-C5-C6 69°; C6-C7-C10-C11 -155°; C7-C10-C11-C12 -62°	2.65

**CC(=O)N[C@H]1C[C@](C#N)(C[C@]23CC[C@@H]2CCN3)CN1**

conformer	shape	ΔE (kcal/mol)
1	C1-C2-N4-C5 -179°; C2-N4-C5-C6 75°; C6-C7-C10-C11 171°; C7-C10-C11-C12 -90°	0.00
2	C1-C2-N4-C5 -178°; C2-N4-C5-C6 75°; C6-C7-C10-C11 67°; C7-C10-C11-C12 -80°	0.99
3	C1-C2-N4-C5 -175°; C2-N4-C5-C6 110°; C6-C7-C10-C11 164°; C7-C10-C11-C12 -92°	1.04
4	C1-C2-N4-C5 -178°; C2-N4-C5-C6 112°; C6-C7-C10-C11 46°; C7-C10-C11-C12 -99°	2.17
5	C1-C2-N4-C5 180°; C2-N4-C5-C6 118°; C6-C7-C10-C11 47°; C7-C10-C11-C12 -96°	2.25

**CC(=O)N[C@H]1C[C@@](C#N)(CN)[C@H]2S[C@H]21**

conformer	shape	ΔE (kcal/mol)
1	C1-C2-N4-C5 -173°; C2-N4-C5-C6 82°; C6-C7-C10-N11 179°; C7-C10-N11-H24 -168°	0.00
2	C1-C2-N4-C5 174°; C2-N4-C5-C6 153°; C6-C7-C10-N11 179°; C7-C10-N11-H24 -166°	0.08
3	C1-C2-N4-C5 172°; C2-N4-C5-C6 159°; C6-C7-C10-N11 180°; C7-C10-N11-H24 -61°	0.12
4	C1-C2-N4-C5 174°; C2-N4-C5-C6 167°; C6-C7-C10-N11 -59°; C7-C10-N11-H24 170°	0.22
5	C1-C2-N4-C5 -172°; C2-N4-C5-C6 78°; C6-C7-C10-N11 179°; C7-C10-N11-H24 60°	0.25